Conformers (computed, gas phase, atoms numbered as in the SMILES, hydrogens last, ±0.4 kJ/mol)

SCSCOc1ccccc1

conformer: shape | energy above the lowest (kJ/mol)
1: H12-S1-C2-S3 -60°; S1-C2-S3-C4 -65°; C2-S3-C4-O5 -65°; S3-C4-O5-C6 -76°; C4-O5-C6-C7 -178° | 0.00
2: H12-S1-C2-S3 -86°; S1-C2-S3-C4 57°; C2-S3-C4-O5 53°; S3-C4-O5-C6 75°; C4-O5-C6-C7 1° | 3.05
3: H12-S1-C2-S3 60°; S1-C2-S3-C4 63°; C2-S3-C4-O5 67°; S3-C4-O5-C6 -179°; C4-O5-C6-C7 -1° | 4.34
4: H12-S1-C2-S3 87°; S1-C2-S3-C4 -55°; C2-S3-C4-O5 -59°; S3-C4-O5-C6 175°; C4-O5-C6-C7 7° | 6.92
5: H12-S1-C2-S3 62°; S1-C2-S3-C4 -172°; C2-S3-C4-O5 -65°; S3-C4-O5-C6 -75°; C4-O5-C6-C7 0° | 7.92

O=C(Nc1ncns1)[C@H]1c2c([nH]c(O)c2OCBr)N[C@]1(Cl)Br

1: O1-C2-N3-C4 -4°; C2-N3-C4-N5 -178°; O1-C2-C9-C10 2°; N12-C13-O14-H27 -146°; C13-C15-O16-C17 -99° | 0.00
2: O1-C2-N3-C4 2°; C2-N3-C4-N5 179°; O1-C2-C9-C10 138°; N12-C13-O14-H27 148°; C13-C15-O16-C17 100° | 3.84
3: O1-C2-N3-C4 2°; C2-N3-C4-N5 180°; O1-C2-C9-C10 172°; N12-C13-O14-H27 154°; C13-C15-O16-C17 98° | 8.94
4: O1-C2-N3-C4 -2°; C2-N3-C4-N5 -179°; O1-C2-C9-C10 -8°; N12-C13-O14-H27 -175°; C13-C15-O16-C17 -177° | 9.98
5: O1-C2-N3-C4 2°; C2-N3-C4-N5 178°; O1-C2-C9-C10 169°; N12-C13-O14-H27 -117°; C13-C15-O16-C17 -5° | 11.90

O=C(Nc1ncns1)[C@H]1c2c([nH]c(O)c2OCBr)N[C@@]1(Cl)Br

1: O1-C2-N3-C4 3°; C2-N3-C4-N5 179°; O1-C2-C9-C10 172°; N12-C13-O14-H27 155°; C13-C15-O16-C17 99° | 0.00
2: O1-C2-N3-C4 -6°; C2-N3-C4-N5 -176°; O1-C2-C9-C10 1°; N12-C13-O14-H27 -152°; C13-C15-O16-C17 -94° | 1.72
3: O1-C2-N3-C4 -4°; C2-N3-C4-N5 -177°; O1-C2-C9-C10 -6°; N12-C13-O14-H27 -177°; C13-C15-O16-C17 180° | 1.99
4: O1-C2-N3-C4 -3°; C2-N3-C4-N5 -178°; O1-C2-C9-C10 -4°; N12-C13-O14-H27 -157°; C13-C15-O16-C17 98° | 10.73
5: O1-C2-N3-C4 2°; C2-N3-C4-N5 178°; O1-C2-C9-C10 113°; N12-C13-O14-H27 173°; C13-C15-O16-C17 -117° | 17.78